Geometry of C[Si](C)(C)[C@@H]1C[C@H](Cl)CN[C@H]1S, C8H18ClNSSi (computed, isolated molecules, Å, at the energy minimum)

Rotational constants (GHz): 0.811, 0.420, 0.309

30
C[Si](C)(C)[C@@H]1C[C@H](Cl)CN[C@H]1S
C 0.569 0.725 -2.573
Si -0.259 -1.148 1.114
C 0.646 -0.251 -1.416
H 1.244 -1.320 3.066
H -1.182 2.509 -1.458
H -1.814 -2.133 2.745
H -0.575 -3.149 -0.331
H 2.057 -0.497 1.739
H 0.868 0.367 2.723
C 0.733 2.157 -2.091
H 1.734 2.273 -1.668
S -1.514 2.043 1.230
C -0.217 1.566 0.053
H 0.169 -3.571 1.208
C -1.877 -1.307 2.033
H -0.379 0.614 -3.101
H 0.500 -1.266 -1.785
H -2.132 -0.404 2.585
C 1.105 -0.594 2.264
H 0.642 2.856 -2.919
H -2.697 -1.527 1.347
N -0.246 2.498 -1.067
C -0.394 0.088 -0.331
H 0.754 1.688 0.540
H -1.145 3.327 1.299
Cl 1.843 0.352 -3.779
H -1.396 -0.019 -0.768
H 1.656 -0.205 -0.997
H 1.143 -2.845 -0.068
C 0.163 -2.828 0.408